Conformers, computed (isolated molecules, atoms numbered as in the SMILES, hydrogens last, ±0.4 kJ/mol)

C=C[C@@H](N/C=C\c1ccc([N+](=O)[O-])cc1)[N+](=O)[O-]:

conformer	shape	energy above the lowest (kJ/mol)
1	C1-C2-C3-N4 13°; C2-C3-N4-C5 -166°; C3-N4-C5-C6 -152°; C5-C6-C7-C8 45°; C9-C10-N11-O12 -1°	0.0
2	C1-C2-C3-N4 -118°; C2-C3-N4-C5 -169°; C3-N4-C5-C6 -150°; C5-C6-C7-C8 -138°; C9-C10-N11-O12 179°	2.5
3	C1-C2-C3-N4 135°; C2-C3-N4-C5 -171°; C3-N4-C5-C6 -150°; C5-C6-C7-C8 44°; C9-C10-N11-O12 177°	3.5
4	C1-C2-C3-N4 14°; C2-C3-N4-C5 -171°; C3-N4-C5-C6 54°; C5-C6-C7-C8 30°; C9-C10-N11-O12 0°	8.7
5	C1-C2-C3-N4 11°; C2-C3-N4-C5 -96°; C3-N4-C5-C6 159°; C5-C6-C7-C8 -147°; C9-C10-N11-O12 -1°	12.2

C=C[C@@H](N/C=C/c1ccccc1)C(F)(F)F:

conformer	shape	energy above the lowest (kJ/mol)
1	C1-C2-C3-N4 3°; C2-C3-N4-C5 -79°; C3-N4-C5-C6 -5°; C5-C6-C7-C8 -158°; C2-C3-C13-F14 170°	0.0
2	C1-C2-C3-N4 15°; C2-C3-N4-C5 -149°; C3-N4-C5-C6 2°; C5-C6-C7-C8 -25°; C2-C3-C13-F14 57°	2.8
3	C1-C2-C3-N4 141°; C2-C3-N4-C5 -78°; C3-N4-C5-C6 14°; C5-C6-C7-C8 19°; C2-C3-C13-F14 65°	4.3
4	C1-C2-C3-N4 18°; C2-C3-N4-C5 66°; C3-N4-C5-C6 153°; C5-C6-C7-C8 15°; C2-C3-C13-F14 -180°	4.6
5	C1-C2-C3-N4 127°; C2-C3-N4-C5 -161°; C3-N4-C5-C6 -150°; C5-C6-C7-C8 -160°; C2-C3-C13-F14 178°	5.7

C=C[C@@H](N/C=C\c1ccccc1)C(F)(F)F:

conformer	shape	energy above the lowest (kJ/mol)
1	C1-C2-C3-N4 12°; C2-C3-N4-C5 -157°; C3-N4-C5-C6 -152°; C5-C6-C7-C8 45°; C2-C3-C13-F14 -65°	0.0
2	C1-C2-C3-N4 118°; C2-C3-N4-C5 -74°; C3-N4-C5-C6 152°; C5-C6-C7-C8 -146°; C2-C3-C13-F14 174°	1.9
3	C1-C2-C3-N4 16°; C2-C3-N4-C5 66°; C3-N4-C5-C6 154°; C5-C6-C7-C8 38°; C2-C3-C13-F14 61°	3.2
4	C1-C2-C3-N4 9°; C2-C3-N4-C5 -155°; C3-N4-C5-C6 49°; C5-C6-C7-C8 31°; C2-C3-C13-F14 -64°	6.8
5	C1-C2-C3-N4 -119°; C2-C3-N4-C5 -157°; C3-N4-C5-C6 -153°; C5-C6-C7-C8 44°; C2-C3-C13-F14 57°	6.9

C=C[C@@H](N/C=C/c1ccccc1)C(F)F:

conformer	shape	energy above the lowest (kJ/mol)
1	C1-C2-C3-N4 7°; C2-C3-N4-C5 -78°; C3-N4-C5-C6 154°; C5-C6-C7-C8 10°; C2-C3-C13-F14 -63°	0.0
2	C1-C2-C3-N4 130°; C2-C3-N4-C5 -70°; C3-N4-C5-C6 -9°; C5-C6-C7-C8 -158°; C2-C3-C13-F14 173°	2.0
3	C1-C2-C3-N4 16°; C2-C3-N4-C5 69°; C3-N4-C5-C6 143°; C5-C6-C7-C8 161°; C2-C3-C13-F14 57°	3.0
4	C1-C2-C3-N4 124°; C2-C3-N4-C5 -167°; C3-N4-C5-C6 14°; C5-C6-C7-C8 13°; C2-C3-C13-F14 -54°	3.4
5	C1-C2-C3-N4 12°; C2-C3-N4-C5 73°; C3-N4-C5-C6 -21°; C5-C6-C7-C8 164°; C2-C3-C13-F14 56°	5.6

C=C[C@@H](N/C=C\c1ccccc1)C(F)F:

conformer	shape	energy above the lowest (kJ/mol)
1	C1-C2-C3-N4 126°; C2-C3-N4-C5 -59°; C3-N4-C5-C6 -152°; C5-C6-C7-C8 147°; C2-C3-C13-F14 67°	0.0
2	C1-C2-C3-N4 9°; C2-C3-N4-C5 -161°; C3-N4-C5-C6 -157°; C5-C6-C7-C8 144°; C2-C3-C13-F14 174°	1.4
3	C1-C2-C3-N4 122°; C2-C3-N4-C5 -68°; C3-N4-C5-C6 155°; C5-C6-C7-C8 -148°; C2-C3-C13-F14 -68°	3.4
4	C1-C2-C3-N4 115°; C2-C3-N4-C5 -73°; C3-N4-C5-C6 146°; C5-C6-C7-C8 135°; C2-C3-C13-F14 -61°	4.2

C=C[C@@H](N/C=C\c1ccccc1)C(N)=O:

conformer	shape	energy above the lowest (kJ/mol)
1	C1-C2-C3-N4 127°; C2-C3-N4-C5 -74°; C3-N4-C5-C6 -157°; C5-C6-C7-C8 -29°; C2-C3-C13-N14 41°	0.0
2	C1-C2-C3-N4 15°; C2-C3-N4-C5 -85°; C3-N4-C5-C6 159°; C5-C6-C7-C8 -42°; C2-C3-C13-N14 -142°	4.8
3	C1-C2-C3-N4 -9°; C2-C3-N4-C5 -65°; C3-N4-C5-C6 158°; C5-C6-C7-C8 32°; C2-C3-C13-N14 81°	8.4
4	C1-C2-C3-N4 109°; C2-C3-N4-C5 58°; C3-N4-C5-C6 -150°; C5-C6-C7-C8 -35°; C2-C3-C13-N14 -162°	8.9